Bonds broken and formed (calculated, isolated molecules, 298.15 K, bond dissociation enthalpies in kJ/mol, from a machine-learned potential, ±2 kJ/mol)

C=C(C)CC(O)CO + OO → C=C(C)CC(O)(O)CO + O; broken C-H in C=C(C)CC(O)CO 395.1, O-O in OO 209.5; formed C-O in C=C(C)CC(O)(O)CO 418.6, H-O in O 496.4; ΔH 604.6 - 915.0 = -310.4 kJ/mol

COCNC[N+](=O)[O-] + [H][H] → COCN + C[N+](=O)[O-]; broken N-C in COCNC[N+](=O)[O-] 371.9, H-H in [H][H] 435.4; formed N-H in COCN 428.2, C-H in C[N+](=O)[O-] 422.7; ΔH 807.3 - 850.9 = -43.6 kJ/mol